**Proton affinities (computed, gas phase, 298.15 K, from a machine-learned potential, ±0.5 kcal/mol)**

O=[N+]([O-])c1cc(F)n[nH]1:

ion formed	atom	proton affinity (kcal/mol)
O=[N+]([O-])c1cc(F)[nH+][nH]1	N	189.4

CS(=O)(=O)c1cc(N)[nH]n1:

ion formed	atom	proton affinity (kcal/mol)
CS(=O)(=O)c1cc(N)[nH][nH+]1	N	214.7
CS(=O)(=[OH+])c1cc(N)[nH]n1	O	203.6
CS(=O)(=O)c1cc([NH3+])[nH]n1	N	189.5

COC(CC(N)=O)=NCc1ccc([N+](=O)[O-])cc1:

ion formed	atom	proton affinity (kcal/mol)
COC(CC(N)=O)=[NH+]Cc1ccc([N+](=O)[O-])cc1	N	228.7
COC(CC(N)=[OH+])=NCc1ccc([N+](=O)[O-])cc1	O	212.2